Bond lengths and angles (calculated, gas phase, atoms numbered as in the SMILES, hydrogens last):

BrCOc1cccc(-c2ccccc2)c1

{"bond": "Br1-C2", "length_angstrom": 1.971}
{"bond": "C2-O3", "length_angstrom": 1.373}
{"bond": "O3-C4", "length_angstrom": 1.376}
{"bond": "C4:C5", "length_angstrom": 1.392}
{"bond": "C5:C6", "length_angstrom": 1.385}
{"bond": "C6:C7", "length_angstrom": 1.392}
{"bond": "C7:C8", "length_angstrom": 1.393}
{"bond": "C8-C9", "length_angstrom": 1.479}
{"bond": "C9:C10", "length_angstrom": 1.398}
{"bond": "C10:C11", "length_angstrom": 1.390}
{"bond": "C11:C12", "length_angstrom": 1.391}
{"bond": "C12:C13", "length_angstrom": 1.391}
{"bond": "C13:C14", "length_angstrom": 1.389}
{"bond": "C8:C15", "length_angstrom": 1.400}
{"bond": "C15:C4", "length_angstrom": 1.387}
{"bond": "C14:C9", "length_angstrom": 1.397}
{"bond": "C2-H16", "length_angstrom": 1.086}
{"bond": "C2-H17", "length_angstrom": 1.081}
{"bond": "C5-H18", "length_angstrom": 1.080}
{"bond": "C6-H19", "length_angstrom": 1.081}
{"bond": "C7-H20", "length_angstrom": 1.081}
{"bond": "C10-H21", "length_angstrom": 1.082}
{"bond": "C11-H22", "length_angstrom": 1.081}
{"bond": "C12-H23", "length_angstrom": 1.081}
{"bond": "C13-H24", "length_angstrom": 1.081}
{"bond": "C14-H25", "length_angstrom": 1.082}
{"bond": "C15-H26", "length_angstrom": 1.079}

{"angle": "Br1-C2-O3", "value_degrees": 113.1}
{"angle": "C2-O3-C4", "value_degrees": 118.6}
{"angle": "O3-C4-C5", "value_degrees": 115.0}
{"angle": "O3-C4-C15", "value_degrees": 124.0}
{"angle": "C5-C4-C15", "value_degrees": 121.0}
{"angle": "C4-C5-C6", "value_degrees": 119.1}
{"angle": "C5-C6-C7", "value_degrees": 120.6}
{"angle": "C6-C7-C8", "value_degrees": 120.2}
{"angle": "C7-C8-C9", "value_degrees": 121.0}
{"angle": "C7-C8-C15", "value_degrees": 119.3}
{"angle": "C9-C8-C15", "value_degrees": 119.7}
{"angle": "C8-C9-C10", "value_degrees": 120.7}
{"angle": "C8-C9-C14", "value_degrees": 120.7}
{"angle": "C10-C9-C14", "value_degrees": 118.6}

BrCOc1cccc(Br)c1

{"bond": "Br1-C2", "length_angstrom": 1.965}
{"bond": "C2-O3", "length_angstrom": 1.377}
{"bond": "O3-C4", "length_angstrom": 1.372}
{"bond": "C4:C5", "length_angstrom": 1.392}
{"bond": "C5:C6", "length_angstrom": 1.384}
{"bond": "C6:C7", "length_angstrom": 1.393}
{"bond": "C7:C8", "length_angstrom": 1.384}
{"bond": "C8-Br9", "length_angstrom": 1.889}
{"bond": "C8:C10", "length_angstrom": 1.392}
{"bond": "C10:C4", "length_angstrom": 1.390}
{"bond": "C2-H11", "length_angstrom": 1.081}
{"bond": "C2-H12", "length_angstrom": 1.086}
{"bond": "C5-H13", "length_angstrom": 1.080}
{"bond": "C6-H14", "length_angstrom": 1.080}
{"bond": "C7-H15", "length_angstrom": 1.079}
{"bond": "C10-H16", "length_angstrom": 1.078}

{"angle": "Br1-C2-O3", "value_degrees": 113.1}
{"angle": "C2-O3-C4", "value_degrees": 118.7}
{"angle": "O3-C4-C5", "value_degrees": 115.0}
{"angle": "O3-C4-C10", "value_degrees": 123.9}
{"angle": "C5-C4-C10", "value_degrees": 121.0}
{"angle": "C4-C5-C6", "value_degrees": 119.5}
{"angle": "C5-C6-C7", "value_degrees": 120.9}
{"angle": "C6-C7-C8", "value_degrees": 118.3}
{"angle": "C7-C8-Br9", "value_degrees": 119.3}
{"angle": "C7-C8-C10", "value_degrees": 122.4}
{"angle": "Br9-C8-C10", "value_degrees": 118.3}
{"angle": "C8-C10-C4", "value_degrees": 118.0}

Brc1cccc(OCC2CC2)c1

{"bond": "Br1-C2", "length_angstrom": 1.891}
{"bond": "C2:C3", "length_angstrom": 1.382}
{"bond": "C3:C4", "length_angstrom": 1.395}
{"bond": "C4:C5", "length_angstrom": 1.383}
{"bond": "C5:C6", "length_angstrom": 1.398}
{"bond": "C6-O7", "length_angstrom": 1.355}
{"bond": "O7-C8", "length_angstrom": 1.423}
{"bond": "C8-C9", "length_angstrom": 1.492}
{"bond": "C9-C10", "length_angstrom": 1.499}
{"bond": "C10-C11", "length_angstrom": 1.503}
{"bond": "C6:C12", "length_angstrom": 1.393}
{"bond": "C12:C2", "length_angstrom": 1.393}
{"bond": "C11-C9", "length_angstrom": 1.503}
{"bond": "C3-H13", "length_angstrom": 1.079}
{"bond": "C4-H14", "length_angstrom": 1.081}
{"bond": "C5-H15", "length_angstrom": 1.080}
{"bond": "C8-H16", "length_angstrom": 1.095}
{"bond": "C8-H17", "length_angstrom": 1.094}
{"bond": "C9-H18", "length_angstrom": 1.081}
{"bond": "C10-H19", "length_angstrom": 1.078}
{"bond": "C10-H20", "length_angstrom": 1.080}
{"bond": "C11-H21", "length_angstrom": 1.078}
{"bond": "C11-H22", "length_angstrom": 1.080}
{"bond": "C12-H23", "length_angstrom": 1.078}

{"angle": "Br1-C2-C3", "value_degrees": 119.3}
{"angle": "Br1-C2-C12", "value_degrees": 118.2}
{"angle": "C3-C2-C12", "value_degrees": 122.5}
{"angle": "C2-C3-C4", "value_degrees": 118.0}
{"angle": "C3-C4-C5", "value_degrees": 121.0}
{"angle": "C4-C5-C6", "value_degrees": 119.9}
{"angle": "C5-C6-O7", "value_degrees": 115.8}
{"angle": "C5-C6-C12", "value_degrees": 120.1}
{"angle": "O7-C6-C12", "value_degrees": 124.0}
{"angle": "C6-O7-C8", "value_degrees": 117.5}
{"angle": "O7-C8-C9", "value_degrees": 108.0}
{"angle": "C8-C9-C10", "value_degrees": 118.7}
{"angle": "C8-C9-C11", "value_degrees": 118.0}
{"angle": "C10-C9-C11", "value_degrees": 60.1}

Brc1cccc(OCc2ccccc2)c1

{"bond": "Br1-C2", "length_angstrom": 1.891}
{"bond": "C2:C3", "length_angstrom": 1.383}
{"bond": "C3:C4", "length_angstrom": 1.394}
{"bond": "C4:C5", "length_angstrom": 1.384}
{"bond": "C5:C6", "length_angstrom": 1.396}
{"bond": "C6-O7", "length_angstrom": 1.361}
{"bond": "O7-C8", "length_angstrom": 1.419}
{"bond": "C8-C9", "length_angstrom": 1.508}
{"bond": "C9:C10", "length_angstrom": 1.392}
{"bond": "C10:C11", "length_angstrom": 1.390}
{"bond": "C11:C12", "length_angstrom": 1.391}
{"bond": "C12:C13", "length_angstrom": 1.390}
{"bond": "C13:C14", "length_angstrom": 1.391}
{"bond": "C6:C15", "length_angstrom": 1.392}
{"bond": "C15:C2", "length_angstrom": 1.391}
{"bond": "C14:C9", "length_angstrom": 1.392}
{"bond": "C3-H16", "length_angstrom": 1.079}
{"bond": "C4-H17", "length_angstrom": 1.081}
{"bond": "C5-H18", "length_angstrom": 1.080}
{"bond": "C8-H19", "length_angstrom": 1.093}
{"bond": "C8-H20", "length_angstrom": 1.089}
{"bond": "C10-H21", "length_angstrom": 1.081}
{"bond": "C11-H22", "length_angstrom": 1.081}
{"bond": "C12-H23", "length_angstrom": 1.081}
{"bond": "C13-H24", "length_angstrom": 1.081}
{"bond": "C14-H25", "length_angstrom": 1.083}
{"bond": "C15-H26", "length_angstrom": 1.078}

{"angle": "Br1-C2-C3", "value_degrees": 119.3}
{"angle": "Br1-C2-C15", "value_degrees": 118.2}
{"angle": "C3-C2-C15", "value_degrees": 122.5}
{"angle": "C2-C3-C4", "value_degrees": 118.0}
{"angle": "C3-C4-C5", "value_degrees": 121.0}
{"angle": "C4-C5-C6", "value_degrees": 119.8}
{"angle": "C5-C6-O7", "value_degrees": 115.5}
{"angle": "C5-C6-C15", "value_degrees": 120.3}
{"angle": "O7-C6-C15", "value_degrees": 124.2}
{"angle": "C6-O7-C8", "value_degrees": 117.8}
{"angle": "O7-C8-C9", "value_degrees": 113.6}
{"angle": "C8-C9-C10", "value_degrees": 120.7}
{"angle": "C8-C9-C14", "value_degrees": 119.9}
{"angle": "C10-C9-C14", "value_degrees": 119.4}